Bond dissociation enthalpies, computed (isolated molecules, 298.15 K, ±2 kJ/mol):

**CC(C)(C)c1cnc(F)cn1**

bond: radicals formed, bond dissociation enthalpy (kJ/mol)
C-C: [CH3] + C[C](C)c1cnc(F)cn1, 319
C-C: C[C](C)C + Fc1cn[c]cn1, 412
C-F: CC(C)(C)c1cn[c]cn1 + [F], 523
C-H: [CH2]C(C)(C)c1cnc(F)cn1 + [H], 428
C-H: CC(C)(C)c1[c]nc(F)cn1 + [H], 450
C-H: CC(C)(C)c1cnc(F)[c]n1 + [H], 449

**FC(F)(F)c1ccc2nc[nH]c2c1**

C-F: [F] + F[C](F)c1ccc2nc[nH]c2c1, 501
C-C: F[C](F)F + [c]1ccc2nc[nH]c2c1, 466
C-H: FC(F)(F)c1[c]cc2nc[nH]c2c1 + [H], 479
C-H: FC(F)(F)c1c[c]c2nc[nH]c2c1 + [H], 482
C-H: FC(F)(F)c1ccc2n[c][nH]c2c1 + [H], 486
N-H: FC(F)(F)c1ccc2c(c1)[N]C=N2 + [H], 427
C-H: FC(F)(F)c1[c]c2[nH]cnc2cc1 + [H], 481

**Oc1ccc(-c2ccccc2)cn1**

C-O: [OH] + [c]1ccc(-c2ccccc2)cn1, 482
C-C: Oc1cc[c]cn1 + [c]1ccccc1, 501
O-H: [O]c1ccc(-c2ccccc2)cn1 + [H], 394
C-H: Oc1[c]cc(-c2ccccc2)cn1 + [H], 480
C-H: Oc1c[c]c(-c2ccccc2)cn1 + [H], 471
C-H: Oc1ccc(-c2[c]cccc2)cn1 + [H], 471
C-H: Oc1ccc(-c2c[c]ccc2)cn1 + [H], 471
C-H: Oc1ccc(-c2cc[c]cc2)cn1 + [H], 473
C-H: Oc1ccc(-c2ccccc2)[c]n1 + [H], 452

**O=[N+]([O-])c1ccc(Cl)nn1**

C-Cl: O=[N+]([O-])c1cc[c]nn1 + [Cl], 390
C-H: O=[N+]([O-])c1[c]cc(Cl)nn1 + [H], 479
C-H: O=[N+]([O-])c1c[c]c(Cl)nn1 + [H], 477
C-N: O=[N+][O-] + Clc1cc[c]nn1, 269

**O=CC1CCCSC1Cl**

C-C: [CH]=O + ClC1[CH]CCCS1, 336
C-Cl: O=CC1[CH]SCCC1 + [Cl], 320
C-H: O=[C]C1CCCSC1Cl + [H], 373
C-H: O=C[C]1CCCSC1Cl + [H], 362
C-H: O=CC1[CH]CCSC1Cl + [H], 419
C-H: O=CC1C[CH]CSC1Cl + [H], 412
C-H: O=CC1CC[CH]SC1Cl + [H], 396
C-H: O=CC1CCCS[C]1Cl + [H], 383

**C=CCCC(=NC)c1ccc(Cl)cc1**

C-C: [CH]=C + [CH2]CC(=NC)c1ccc(Cl)cc1, 420
C-C: [CH2]C=C + [CH2]C(=NC)c1ccc(Cl)cc1, 269
C-C: [CH2]CC=C + CN=[C]c1ccc(Cl)cc1, 360
C-N: C=CCCC(=[N])c1ccc(Cl)cc1 + [CH3], 305
C-C: C=CCC[C]=NC + Clc1cc[c]cc1, 421
C-Cl: C=CCCC(=NC)c1cc[c]cc1 + [Cl], 407
C-H: [CH]=CCCC(=NC)c1ccc(Cl)cc1 + [H], 464
C-H: C=[C]CCC(=NC)c1ccc(Cl)cc1 + [H], 451
C-H: C=C[CH]CC(=NC)c1ccc(Cl)cc1 + [H], 356
C-H: C=CC[CH]C(=NC)c1ccc(Cl)cc1 + [H], 375
C-H: [CH2]N=C(CCC=C)c1ccc(Cl)cc1 + [H], 347
C-H: C=CCCC(=NC)c1[c]cc(Cl)cc1 + [H], 466
C-H: C=CCCC(=NC)c1c[c]c(Cl)cc1 + [H], 478